## Proton affinities (computed, gas phase, 298.15 K, ±0.5 kcal/mol)

### C=CS(C)=O

| ion formed | atom | proton affinity (kcal/mol) |
| --- | --- | --- |
| C=CS(C)=[OH+] | O | 209.0 |

### CC(=O)NCC(CCC=O)[N+](=O)[O-]

| ion formed | atom | proton affinity (kcal/mol) |
| --- | --- | --- |
| CC(=[OH+])NCC(CCC=O)[N+](=O)[O-] | O | 218.4 |